Enthalpies of isomers (calculated, gas phase, 298.15 K):

C11H11NO3 (±1 kJ/mol):

isomer,ΔH relative to the lowest isomer listed (kJ/mol)
O=C(COc1ccccc1)/N=C/[C@@H]1CO1,0
O=C(COc1ccccc1)/N=C\[C@@H]1CO1,5

C18H18F3N3 (±4 kJ/mol):

isomer,ΔH relative to the lowest isomer listed (kJ/mol)
FC(F)(F)C1(CCc2cc(/N=C/c3cccnc3)ccn2)CCC1,0
C#Cc1nc(C(C)(C)C(F)(F)F)cnc1Cc1ccc(CN)cc1,60

C4H6N4O (±0.8 kJ/mol):

isomer,ΔH relative to the lowest isomer listed (kJ/mol)
[N-]=[N+]=NC(=O)/C=C/CN,0
[N-]=[N+]=NC(=O)/C=C\CN,8

C12H14F2N2O2 (±3 kJ/mol):

isomer,ΔH relative to the lowest isomer listed (kJ/mol)
CC(=O)[C@@H]1Cc2cnc(C(F)F)nc2C[C@H]1CO,0
CC(C)(C)c1c(C#N)coc1NC(=O)CC(F)F,27

C4H4ClN (±0.7 kJ/mol):

isomer,ΔH relative to the lowest isomer listed (kJ/mol)
C/C(Cl)=C\C#N,0
C/C(Cl)=C/C#N,3

C13H14O2S (±1.1 kJ/mol):

isomer,ΔH relative to the lowest isomer listed (kJ/mol)
C=C/C=C(\C(=O)Cc1ccccc1)[S@@](C)=O,0
C=C/C=C(/C(=O)Cc1ccccc1)[S@@](C)=O,1

C6H9F3O (±0.8 kJ/mol):

isomer,ΔH relative to the lowest isomer listed (kJ/mol)
C[C@@H]1CO[C@H](C(F)(F)F)C1,0
C[C@@H]1CO[C@@H](C(F)(F)F)C1,1

C6H7BrO3 (±0.8 kJ/mol):

isomer,ΔH relative to the lowest isomer listed (kJ/mol)
COC(=O)/C=C/C(=O)CBr,0
COC(=O)/C=C\C(=O)CBr,10